Calculated enthalpies of isomers (isolated molecules, 298.15 K):

C13H22O (±1 kJ/mol):

isomer: enthalpy above the lowest of these (kJ/mol)
CC(=O)[C@@H]1CCC[C@@H]2CCCCC[C@@H]21: 4
CC(=O)[C@@H]1CCC[C@H]2CCCCC[C@@H]21: 7
CC(=O)[C@@H]1CCC[C@@H]2CCCCC[C@H]21: 0
CC(=O)[C@@H]1CCC[C@H]2CCCCC[C@H]21: 4

C5H8NP (±0.7 kJ/mol):

CP(C)/C=C\C#N: 1
CP(C)/C=C/C#N: 0

C16H17N (±3 kJ/mol):

C/N=C(\CCc1ccccc1)c1ccccc1: 48
Cc1ccc(CC(=N)c2ccc(C)cc2)cc1: 0
N=C(CCc1ccccc1)Cc1ccccc1: 19
CC(C)/C=C/C=C/C=C/c1ccc(C#N)cc1: 127
C/C(=C/c1ccc(C)cc1)c1ccc(N)cc1: 13
C=CC(C=C)C[C@@H](C=C)c1ccc(C#N)cc1: 199
C(/CCc1ccccc1)=N\Cc1ccccc1: 54
C(/Cc1ccccc1)=N\CCc1ccccc1: 46
CN(/C=C/c1ccccc1)Cc1ccccc1: 79
Cc1ccc(C/C=C/c2ccc(N)cc2)cc1: 23
C/N=C(\Cc1ccc(C)cc1)c1ccccc1: 41
C/C(=C/c1ccc(N)cc1)c1ccc(C)cc1: 13

C15H22O2S (±3 kJ/mol):

C[C@@H]1CC[C@@H](S(C)(=O)=O)C[C@H]1Cc1ccccc1: 0
CSc1cc(CCO)cc(OC2CCCCC2)c1: 44
COc1cc(C[C@@]23CCCC[C@H]2OCCC3)cs1: 96

C14H18N4O2S (±1.3 kJ/mol):

O=S(=O)(c1ccc2nn[nH]c2c1)[C@@]12CCCCC[C@@H]1NC2: 0
O=S(=O)(c1ccc2nn[nH]c2c1)[C@@]12CCCCC[C@H]1NC2: 32

C9H7ClN2O2 (±1 kJ/mol):

N#Cc1cc(Cl)ccc1OC/C=N/O: 1
N#Cc1cc(Cl)ccc1OC/C=N\O: 0

C3H5N3 (±0.7 kJ/mol):

N#C[C@@H]1N[C@@H]1N: 0
N#C[C@@H]1N[C@H]1N: 1

C5H11N3O (±0.8 kJ/mol):

CN(C)[C@@H]1N[C@@H]1C(N)=O: 2
CN(C)[C@@H]1N[C@H]1C(N)=O: 0